Effects of one substituent, computed (isolated molecules, 298.15 K, from a machine-learned potential, ±1.8 kJ/mol):

Bond dissociation enthalpy:

{"substituent": "silyl", "molecule": "CC(C[SiH3])N=O", "product": "C[C](C[SiH3])N=O + [H]", "bond_dissociation_enthalpy_kj_per_mol": 277.9}
{"substituent": "4-(trifluoromethyl)phenyl", "molecule": "CC(Cc1ccc(C(F)(F)F)cc1)N=O", "product": "C[C](Cc1ccc(C(F)(F)F)cc1)N=O + [H]", "bond_dissociation_enthalpy_kj_per_mol": 282.6}
{"substituent": "H", "molecule": "CC(C)N=O", "product": "C[C](C)N=O + [H]", "bond_dissociation_enthalpy_kj_per_mol": 282.9}
{"substituent": "chloro", "molecule": "CC(CCl)N=O", "product": "C[C](CCl)N=O + [H]", "bond_dissociation_enthalpy_kj_per_mol": 284.1}
{"substituent": "methyl", "molecule": "CCC(C)N=O", "product": "CC[C](C)N=O + [H]", "bond_dissociation_enthalpy_kj_per_mol": 284.9}

{"substituent": "bromo", "molecule": "OC(CBr)CBr", "product": "O[CH]CBr + [CH2]Br", "bond_dissociation_enthalpy_kj_per_mol": 349.4}
{"substituent": "carbamoyl", "molecule": "NC(=O)CC(O)CBr", "product": "NC(=O)C[CH]O + [CH2]Br", "bond_dissociation_enthalpy_kj_per_mol": 361.8}
{"substituent": "H", "molecule": "CC(O)CBr", "product": "C[CH]O + [CH2]Br", "bond_dissociation_enthalpy_kj_per_mol": 368.3}
{"substituent": "cyano", "molecule": "N#CCC(O)CBr", "product": "N#CC[CH]O + [CH2]Br", "bond_dissociation_enthalpy_kj_per_mol": 369.7}
{"substituent": "ethyl", "molecule": "CCCC(O)CBr", "product": "CCC[CH]O + [CH2]Br", "bond_dissociation_enthalpy_kj_per_mol": 370.2}

Proton affinity:

{"substituent": "formyl", "molecule": "C#Cc1csc(C=O)n1", "product": "C#Cc1csc(C=O)[nH+]1", "proton_affinity_kj_per_mol": 875.1}
{"substituent": "H", "molecule": "C#Cc1cscn1", "product": "C#Cc1csc[nH+]1", "proton_affinity_kj_per_mol": 899.2}
{"substituent": "mercapto", "molecule": "C#Cc1csc(S)n1", "product": "C#Cc1csc(S)[nH+]1", "proton_affinity_kj_per_mol": 902.2}
{"substituent": "methoxy", "molecule": "C#Cc1csc(OC)n1", "product": "C#Cc1csc(OC)[nH+]1", "proton_affinity_kj_per_mol": 914.2}
{"substituent": "phenyl", "molecule": "C#Cc1csc(-c2ccccc2)n1", "product": "C#Cc1csc(-c2ccccc2)[nH+]1", "proton_affinity_kj_per_mol": 929.5}